**Computed enthalpies of homolysis of CCc1nc(C(F)(F)F)c2ccc(SC)c(N)c2n1 (gas phase, 298.15 K, ±3 kJ/mol)**

bond: radicals formed | enthalpy of homolysis (kJ/mol)
C-C: methyl radical, [CH3] + [CH2]c1nc(C(F)(F)F)c2ccc(SC)c(N)c2n1 | 329.8
C-C: ethyl radical, [CH2]C + CSc1ccc2c(C(F)(F)F)n[c]nc2c1N | 431.5
C-C: CCc1n[c]c2ccc(SC)c(N)c2n1 + F[C](F)F | 416.6
C-F: CCc1nc([C](F)F)c2ccc(SC)c(N)c2n1 + fluorine atom, [F] | 486.9
C-S: CCc1nc(C(F)(F)F)c2cc[c]c(N)c2n1 + C[S] | 373.4
C-S: CCc1nc(C(F)(F)F)c2ccc([S])c(N)c2n1 + methyl radical, [CH3] | 256.6
C-N: CCc1nc(C(F)(F)F)c2ccc(SC)[c]c2n1 + amino radical, [NH2] | 459.5
C-H: [CH2]Cc1nc(C(F)(F)F)c2ccc(SC)c(N)c2n1 + hydrogen atom, [H] | 427.9
C-H: C[CH]c1nc(C(F)(F)F)c2ccc(SC)c(N)c2n1 + hydrogen atom, [H] | 363.4
C-H: CCc1nc(C(F)(F)F)c2[c]cc(SC)c(N)c2n1 + hydrogen atom, [H] | 478.1
C-H: CCc1nc(C(F)(F)F)c2c[c]c(SC)c(N)c2n1 + hydrogen atom, [H] | 474.5
C-H: [CH2]Sc1ccc2c(C(F)(F)F)nc(CC)nc2c1N + hydrogen atom, [H] | 397.9
N-H: CCc1nc(C(F)(F)F)c2ccc(SC)c([NH])c2n1 + hydrogen atom, [H] | 382.7